# Reaction thermochemistry (calculated, gas phase, 298.15 K, ±0.03 eV)

| reaction | heat of reaction (eV) | Gibbs energy of reaction (eV) |
| --- | --- | --- |
| COC(=O)c1cccc(CCl)c1 + C (methane) ⇌ CCl (chloromethane) + COC(=O)c1cccc(C)c1 | 0.120 | 0.036 |
| COC(=O)C(CC(F)(F)F)OC(C)=O + C (methane) ⇌ CC(=O)OC(C)CC(F)(F)F + COC=O (methyl formate) | 0.213 | 0.116 |
| CP(C)C1(C(F)F)CNCC2CC21 + ClCl (chlorine) ⇌ CP(C)C1(C(F)F)CNCC2(Cl)CC21 + Cl (hydrogen chloride) | -1.285 | -1.268 |
| CN(C)COc1cccc(C(F)(F)F)c1 + O[N+](=O)[O-] (nitric acid) ⇌ CN(C)COc1cc(C(F)(F)F)ccc1[N+](=O)[O-] + O (water) | -1.057 | -1.001 |
| OCCC1C=CC2=CC=CC21 + BrBr (bromine) ⇌ OCCC1C=CC2=CC(Br)C(Br)C21 | -1.278 | -0.769 |
| CN(C)CC(C)(C)C=O + C (methane) ⇌ CC(C)CN(C)C + CC=O (acetaldehyde) | 0.153 | 0.036 |
| CN(C)C(NC(=O)c1ccccc1)N(C)C + O[N+](=O)[O-] (nitric acid) ⇌ CN(C)C(NC(=O)c1cccc([N+](=O)[O-])c1)N(C)C + O (water) | -1.306 | -1.236 |
| C=CCSCC(C)C + ClCl (chlorine) ⇌ C=CC(Cl)SCC(C)C + Cl (hydrogen chloride) | -1.186 | -1.152 |
| CC(=O)C1CCC(S)C1 + NO (hydroxylamine) ⇌ CC(=NO)C1CCC(S)C1 + O (water) | -0.447 | -0.381 |
| CSCC(O)C(O)O ⇌ CSC=CC(O)O + O (water) | 0.572 | 0.048 |
| C=Cc1nc(OC(C)=O)co1 + Br (hydrogen bromide) ⇌ CC(=O)Oc1coc(C(C)Br)n1 | -0.630 | -0.163 |